Enthalpies of isomers (computed, gas phase, 298.15 K)

C11H17FN2OS (±0.011 eV)

isomer: relative enthalpy (eV)
- CN[C@H]1CCCC[C@@H]1[C@@H](O)c1nc(F)cs1: 0.000
- CN[C@H]1CCCC[C@H]1[C@H](O)c1nc(F)cs1: 0.031
- CN[C@H]1CCCC[C@@H]1[C@H](O)c1nc(F)cs1: 0.101
- CN[C@H]1CCCC[C@H]1[C@@H](O)c1nc(F)cs1: 0.149

C3H7NO3S (±0.016 eV)

- N[C@H](S)C(=O)OCO: 0.000
- C[S@](=O)[C@@H](N)C(=O)O: 0.240
- CS[C@H](NO)C(=O)O: 1.377
- NS(=O)(=O)C[C@H]1CO1: 1.441
- CS(=O)(=O)[N@]1C[C@H]1O: 1.539
- CON[C@H](S)C(=O)O: 1.697
- CON(SC)C(=O)O: 1.780
- CS(=O)(=O)C/C=N\O: 2.070
- O=[N+]([O-])C[C@H](O)CS: 2.809
- C/[N+]([O-])=C/S(C)(=O)=O: 2.886
- O=[N+]([O-])[C@H](CO)CS: 2.911
- O=[N+]([O-])CSCCO: 3.118

C10H7Cl (±0.009 eV)

- C#C/C=C/c1ccc(Cl)cc1: 0.000
- C#C/C=C\c1ccc(Cl)cc1: 0.023

C16H20N6OS (±0.015 eV)

- C#CC[C@H](c1nnn[nH]1)[C@@H]1CC[C@](OCc2ccnnc2)(SC)C1: 0.000
- C#CC[C@H](c1nnn[nH]1)[C@H]1CC[C@@](OCc2ccnnc2)(SC)C1: 0.084
- C#CC[C@H](c1nnn[nH]1)[C@@H]1CC[C@@](OCc2ccnnc2)(SC)C1: 0.085
- C#CC[C@H](c1nnn[nH]1)[C@H]1CC[C@](OCc2ccnnc2)(SC)C1: 0.153

C4H8O3 (±0.014 eV)

- CCOCC(=O)O: 0.000
- COCOC(C)=O: 0.215
- C[C@H](O)C(=O)CO: 0.273
- O[C@H]1CO[C@@H](O)C1: 0.286
- CC(=O)COCO: 0.561
- COCC(=O)OC: 0.574
- O=CC(CO)CO: 0.584
- O=CCOCCO: 1.142
- COCOCC=O: 1.356
- CC(=O)CCOO: 2.751
- OO[C@H]1CCCO1: 2.810
- COOCC(C)=O: 3.148

C11H20 (±0.02 eV)

- CC[C@H]1CCCC[C@@H]1C1CC1: 0.000
- CC[C@H]1CC[C@@H](C2CCC2)C1: 0.119
- C/C(=C\C(C)(C)C)C1CCC1: 0.647

C8H13N3O4S3 (±0.012 eV)

- CS(=O)(=O)[C@]12SCN[C@@]1(S(N)(=O)=O)CC[C@H]2C#N: 0.000
- CS(=O)(=O)[C@]12SCN[C@@]1(S(N)(=O)=O)CC[C@@H]2C#N: 0.248
- CS(=O)(=O)[C@]12SCN[C@]1(S(N)(=O)=O)CC[C@@H]2C#N: 0.639
- CS(=O)(=O)[C@]12SCN[C@]1(S(N)(=O)=O)CC[C@H]2C#N: 0.830

C19H16N4 (±0.04 eV)

- c1ccc2cc(CCCc3cnc4nnccc4n3)ccc2c1: 0.000
- C#C[C@H]1NCN[C@@H]1/N=N/c1ccc2c(ccc3ccccc32)c1: 2.129
- C(#CC1(/C=N/c2cccc3ccccc23)CCC1)c1nc[nH]n1: 2.130